Enthalpies of homolysis of CN(C=CF)CC(F)F, computed (isolated molecules, 298.15 K, ±2 kJ/mol)

bond: radicals formed; enthalpy of homolysis (kJ/mol)
- C-F: [CH]=CN(C)CC(F)F + [F]; 506.3
- C-F: CN(C=CF)C[CH]F + [F]; 505.6
- C-H: CN(C=[C]F)CC(F)F + [H]; 477.7
- C-H: CN([C]=CF)CC(F)F + [H]; 436.3
- C-H: CN(C=CF)C[C](F)F + [H]; 426.9
- C-N: C[N]CC(F)F + [CH]=CF; 396.4
- C-H: [CH2]N(C=CF)CC(F)F + [H]; 384.6
- C-H: CN([CH]C(F)F)C=CF + [H]; 381.9
- C-C: [CH2]N(C)C=CF + F[CH]F; 358.6
- C-N: C[N]C=CF + [CH2]C(F)F; 281.3
- C-N: [CH3] + FC=C[N]CC(F)F; 272.7